Torsional energies (computed, gas phase, the rest relaxed at each angle, atoms numbered as in the SMILES, hydrogens last, from a machine-learned potential, ±0.4 kJ/mol)

C=Cn1ccc(=O)cc1

| C1-C2-N3-C4 angle (degrees) | torsional energy (kJ/mol) |
| --- | --- |
| -120 | 10 |
| -60 | 11 |
| 0 | 0 |
| 60 | 11 |
| 120 | 10 |
| 180 | 0 |

Sc1ccn[nH]1

| H7-S1-C2-C3 angle (degrees) | torsional energy (kJ/mol) |
| --- | --- |
| -120 | 2 |
| -60 | 3 |
| 0 | 9 |
| 60 | 3 |
| 120 | 2 |
| 180 | 11 |

O=c1ccn(S)cc1

| C4-N5-S6-H11 angle (degrees) | torsional energy (kJ/mol) |
| --- | --- |
| -120 | 6 |
| -60 | 6 |
| 0 | 31 |
| 60 | 6 |
| 120 | 6 |
| 180 | 31 |

FC(F)Cc1ccccc1

| F1-C2-C4-C5 angle (degrees) | torsional energy (kJ/mol) |
| --- | --- |
| -120 | 13 |
| -60 | 0 |
| 0 | 20 |
| 60 | 0 |
| 120 | 13 |
| 180 | 0 |